Proton affinities, computed (gas phase, 298.15 K, machine-learned potential, ±2 kJ/mol):

**NC(=O)C1C=N1**

ion formed        atom  proton affinity (kJ/mol)
NC(=[OH+])C1C=N1  O     867
NC(=O)C1C=[NH+]1  N     799

**CN(C)c1ccc(N)cn1**

ion formed             atom  proton affinity (kJ/mol)
CN(C)c1ccc(N)c[nH+]1   N     988
C[NH+](C)c1ccc(N)cn1   N     963
CN(C)c1ccc([NH3+])cn1  N     904

**CS(=O)C=CCC(C)(C)C**

ion formed              atom  proton affinity (kJ/mol)
CS(=[OH+])C=CCC(C)(C)C  O     908

**CC(=O)OC1CCC(S)C1**

ion formed              atom  proton affinity (kJ/mol)
CC(=O)OC1CCC([SH2+])C1  S     811
CC(=O)[OH+]C1CCC(S)C1   O     803

**CC(C)CC=CCC=O**

ion formed         atom  proton affinity (kJ/mol)
CC(C)CC=CCC=[OH+]  O     822

**C=CC(C=O)OC**

ion formed       atom  proton affinity (kJ/mol)
C=CC(C=O)[OH+]C  O     823
C=CC(C=[OH+])OC  O     820

**CC(=O)C1CC1NN**

ion formed          atom  proton affinity (kJ/mol)
CC(=O)C1CC1[NH2+]N  N     933
CC(=O)C1CC1N[NH3+]  N     928

**O=C(COO)NCCc1ccccc1**

ion formed               atom  proton affinity (kJ/mol)
OOCC(=[OH+])NCCc1ccccc1  O     919

**N#Cc1ccc(CO)cc1**

ion formed            atom  proton affinity (kJ/mol)
[NH+]#Cc1ccc(CO)cc1   N     827
N#Cc1ccc(C[OH2+])cc1  O     763

**CP(C)OB(OC(=O)O)c1nnc(C(=O)O)n1[Si](C)(C)CNO**

ion formed                                         atom  proton affinity (kJ/mol)
C[PH+](C)OB(OC(=O)O)c1nnc(C(=O)O)n1[Si](C)(C)CNO   P     952
CP(C)OB(OC(=O)O)c1n[nH+]c(C(=O)O)n1[Si](C)(C)CNO   N     950
CP(C)OB(OC(=O)O)c1[nH+]nc(C(=O)O)n1[Si](C)(C)CNO   N     945
CP(C)OB(OC(=O)O)c1nnc(C(=O)O)n1[Si](C)(C)C[NH2+]O  N     930
CP(C)OB(OC(O)=[OH+])c1nnc(C(=O)O)n1[Si](C)(C)CNO   O     836
CP(C)OB(OC(=O)O)c1nnc(C(O)=[OH+])n1[Si](C)(C)CNO   O     827
CP(C)[OH+]B(OC(=O)O)c1nnc(C(=O)O)n1[Si](C)(C)CNO   O     824

**CN(C)NC(=O)Nc1ccc(Cl)cc1**

ion formed                    atom  proton affinity (kJ/mol)
CN(C)NC(=[OH+])Nc1ccc(Cl)cc1  O     925
C[NH+](C)NC(=O)Nc1ccc(Cl)cc1  N     924

**CN(C)C(CN)(CO)C(C)(C)c1oc(C#N)nc1F**

ion formed                               atom  proton affinity (kJ/mol)
C[NH+](C)C(CN)(CO)C(C)(C)c1oc(C#N)nc1F   N     969
CN(C)C(C[NH3+])(CO)C(C)(C)c1oc(C#N)nc1F  N     959
CN(C)C(CN)(CO)C(C)(C)c1oc(C#N)[nH+]c1F   N     842
CN(C)C(CN)(CO)C(C)(C)c1oc(C#[NH+])nc1F   N     795